# Tautomeric equilibria (calculated, gas phase, 298.15 K, ±0.5 kcal/mol)

tautomer A: tautomer B; ΔH (A to B) (kcal/mol); ΔG (A to B) (kcal/mol)
C=C(O)CC1CCC(C#N)C1=O: CC(=O)CC1CCC(C#N)C1=O; -13.4; -14.3
CC(O)=CC1CCC(C#N)=C1O: CC(=O)CC1CCC(C#N)C1=O; -16.5; -16.8
CC(O)=CC1=C(O)C(C#N)CC1: CC(=O)CC1CCC(C#N)C1=O; -15.4; -15.8
C=C(O)CC1=C(O)C(C#N)CC1: CC(=O)CC1CCC(C#N)C1=O; -21.1; -21.5